Reaction enthalpies from bond strengths, calculated (gas phase, 298.15 K, bond dissociation enthalpies in kcal/mol, ±0.6 kcal/mol):

CC(=O)Oc1cc(S)cc(S)c1 + Cl → CC(=O)Cl + Oc1cc(S)cc(S)c1
Broken: C-O in CC(=O)Oc1cc(S)cc(S)c1 76.2, Cl-H in Cl 103.0
Formed: C-Cl in CC(=O)Cl 84.2, O-H in Oc1cc(S)cc(S)c1 88.2
ΔH = 179.2 - 172.4 = 6.8 kcal/mol